**Binding of pairs of molecules, computed (gas phase, best geometry found, against the relaxed molecules far apart, from a machine-learned potential, ±0.4 kJ/mol)**

pair: binding energy (kJ/mol) | closest contact
- C=C=CC=C with benzene (c1ccccc1): 13 | H···C 2.87 Å
- C=C/C=C/SC with methanethiol (CS): 18 | H···H 2.85 Å
- S/C=C/Br with dimethyl ether (COC): 21 | H···O 2.20 Å
- CCN=C=N with dimethyl sulfide (CSC): 22 | H···S 2.48 Å
- O/N=C/CCl with hydrogen chloride (Cl): 24 | N···H 1.89 Å
- Br[C@@H]1CO1 with acetamide (CC(N)=O): 37 | O···H 1.99 Å